# Conformers, calculated (gas phase, atoms numbered as in the SMILES, hydrogens last, ±0.004 eV)

## F[C@@]1(S)CN[C@@H](S)[C@H]2C[C@H]21

conformer: shape | energy above the lowest (eV)
1: F1-C2-S3-H11 67°; N5-C6-S7-H16 64° | 0.000
2: F1-C2-S3-H11 63°; N5-C6-S7-H16 -56° | 0.006
3: F1-C2-S3-H11 164°; N5-C6-S7-H16 -69° | 0.039
4: F1-C2-S3-H11 64°; N5-C6-S7-H16 -68° | 0.056
5: F1-C2-S3-H11 163°; N5-C6-S7-H16 77° | 0.081

## C=CCBOC(C)=O

1: C1-C2-C3-B4 118°; C2-C3-B4-O5 -134°; C3-B4-O5-C6 -172°; B4-O5-C6-C7 -151° | 0.000
2: C1-C2-C3-B4 119°; C2-C3-B4-O5 -146°; C3-B4-O5-C6 176°; B4-O5-C6-C7 154° | 0.007
3: C1-C2-C3-B4 104°; C2-C3-B4-O5 83°; C3-B4-O5-C6 177°; B4-O5-C6-C7 154° | 0.014
4: C1-C2-C3-B4 -108°; C2-C3-B4-O5 62°; C3-B4-O5-C6 12°; B4-O5-C6-C7 -135° | 0.032
5: C1-C2-C3-B4 104°; C2-C3-B4-O5 51°; C3-B4-O5-C6 15°; B4-O5-C6-C7 -147° | 0.051